Calculated isomers (isolated molecules, 298.15 K, ±0.3 kcal/mol):

C16H20ClNO2:

isomer: relative enthalpy (kcal/mol)
- C#Cc1c(Cl)ccc([C@@H](C)[C@H]2CCCN[C@@H]2O)c1OC: 3.8
- C#Cc1c(Cl)ccc([C@@H](C)[C@@H]2CCCN[C@H]2O)c1OC: 2.3
- C#Cc1c(Cl)ccc([C@@H](C)[C@@H]2CCCN[C@@H]2O)c1OC: 0.0

C17H30N2O3S2:

- CS(=O)(=O)[C@@]1(NC(=O)N[C@@H]2CCCCSCC2)C[C@@H]2CCCC[C@H]21: 1.1
- CS(=O)(=O)[C@@]1(NC(=O)N[C@H]2CCCCSCC2)C[C@@H]2CCCC[C@H]21: 0.8
- CS(=O)(=O)[C@@]1(NC(=O)N[C@@H]2CCCCSCC2)C[C@H]2CCCC[C@@H]21: 0.4
- CS(=O)(=O)[C@@]1(NC(=O)N[C@@H]2CCCCSCC2)C[C@H]2CCCC[C@H]21: 0.0